Bonds broken and formed (computed, isolated molecules, 298.15 K, bond dissociation enthalpies in kcal/mol, machine-learned potential, ±0.5 kcal/mol)

Cc1ccc(C=O)[nH]1 + N -> Cc1ccc(C(N)=O)[nH]1 + [H][H]; broken C-H in Cc1ccc(C=O)[nH]1 92.1, N-H in N 107.2; formed C-N in Cc1ccc(C(N)=O)[nH]1 99.1, H-H in [H][H] 104.1; ΔH 199.3 - 203.2 = -3.9 kcal/mol